Computed tautomeric equilibria (gas phase, 298.15 K, ±0.4 kcal/mol)

| tautomer A | tautomer B | ΔH (A to B) (kcal/mol) | ΔG (A to B) (kcal/mol) | B at equilibrium (%) |
| --- | --- | --- | --- | --- |
| COc1c[nH]c(=O)cn1 | COc1cnc(O)cn1 | -6.2 | -5.8 | >99 |
| CS(=O)(=O)c1c[nH]c(=N)cn1 | CS(=O)(=O)c1cnc(N)cn1 | -14.8 | -14.9 | >99 |